Relaxed molecules, calculated positions (Å). Atoms in the order of the SMILES, hydrogens last

25
C11H14
C 0.475 -3.651 0.394
C 0.162 -2.497 0.982
C -0.316 -1.277 0.263
C 0.640 -0.098 0.439
C 2.034 -0.337 -0.166
C 2.504 1.032 -0.687
C 1.212 1.772 -0.891
C 0.189 1.164 -0.271
C -1.155 1.626 -0.203
C -2.312 1.967 -0.114
C -3.703 2.399 -0.018
H 0.382 -3.774 -0.678
H 0.826 -4.499 0.963
H 0.271 -2.410 2.059
H -0.424 -1.493 -0.803
H -1.300 -0.985 0.636
H 0.720 0.120 1.511
H 2.728 -0.789 0.540
H 1.929 -1.025 -1.006
H 3.096 0.952 -1.598
H 3.122 1.553 0.049
H 1.131 2.707 -1.426
H -3.823 3.141 0.770
H -4.033 2.843 -0.956
H -4.353 1.556 0.208

Bonds of each atom but hydrogen, with their lengths:
C1: C2 1.332, H12 1.083, H13 1.080
C2: C1 1.332, C3 1.495, H14 1.086
C3: C2 1.495, C4 1.528, H15 1.093, H16 1.092
C4: C3 1.528, C5 1.538, C8 1.517, H17 1.097
C5: C4 1.538, C6 1.538, H18 1.088, H19 1.091
C6: C5 1.538, C7 1.503, H20 1.089, H21 1.093
C7: C6 1.503, C8 1.342, H22 1.080
C8: C4 1.517, C7 1.342, C9 1.423
C9: C8 1.423, C10 1.209
C10: C9 1.209, C11 1.460
C11: C10 1.460, H23 1.089, H24 1.089, H25 1.088

Double bonds: C1=C2, C7=C8
Triple bond: C9#C10

SMILES: C=CC[C@H]1CCC=C1C#CC

28
C14H12N2
N -3.374 -0.969 0.040
C -3.360 0.182 0.141
C -3.296 1.636 0.302
C -2.052 2.066 1.099
C -0.777 1.709 0.387
C -0.136 2.634 -0.434
C 1.011 2.276 -1.134
C 1.521 0.989 -1.029
C 0.891 0.046 -0.213
C 1.400 -1.337 -0.116
C 0.527 -2.420 -0.010
C 1.051 -3.705 0.066
N 2.358 -3.982 0.043
C 3.186 -2.939 -0.057
C 2.765 -1.620 -0.139
C -0.249 0.424 0.497
H -3.281 2.088 -0.689
H -4.204 1.964 0.806
H -2.083 1.596 2.082
H -2.109 3.144 1.247
H -0.532 3.637 -0.524
H 1.502 2.998 -1.771
H 2.395 0.705 -1.598
H -0.545 -2.273 -0.013
H 0.387 -4.556 0.140
H 4.243 -3.173 -0.069
H 3.494 -0.824 -0.200
H -0.732 -0.294 1.146

Bonds of each atom but hydrogen, with their lengths:
N1: C2 1.156
C2: N1 1.156, C3 1.464
C3: C2 1.464, C4 1.539, H17 1.089, H18 1.089
C4: C3 1.539, C5 1.503, H19 1.090, H20 1.090
C5: C4 1.503, C6 1.393, C16 1.394
C6: C5 1.393, C7 1.391, H21 1.082
C7: C6 1.391, C8 1.388, H22 1.081
C8: C7 1.388, C9 1.397, H23 1.081
C9: C8 1.397, C10 1.477, C16 1.395
C10: C9 1.477, C11 1.395, C15 1.394
C11: C10 1.395, C12 1.390, H24 1.082
C12: C11 1.390, N13 1.336, H25 1.082
N13: C12 1.336, C14 1.335
C14: N13 1.335, C15 1.387, H26 1.083
C15: C10 1.394, C14 1.387, H27 1.081
C16: C5 1.394, C9 1.395, H28 1.082

Triple bond: N1#C2
Aromatic bonds: C5:C6, C5:C16, C6:C7, C7:C8, C8:C9, C9:C16, C10:C11, C10:C15, C11:C12, C12:N13, N13:C14, C14:C15

SMILES: N#CCCc1cccc(-c2ccncc2)c1

19
C7H11N
C -1.469 -1.511 -0.882
C -0.271 -1.161 -1.346
C 0.148 0.258 -1.547
C -0.148 1.354 -0.581
C 0.804 1.041 0.535
C 0.685 -0.146 1.461
N -0.497 0.017 2.302
C 1.289 0.953 -0.871
H -2.182 -0.756 -0.576
H -1.763 -2.546 -0.796
H 0.430 -1.926 -1.664
H 0.055 0.558 -2.590
H -0.567 2.320 -0.805
H 1.124 1.937 1.061
H 1.563 -0.158 2.108
H 0.692 -1.073 0.884
H -1.321 0.009 1.714
H -0.587 -0.756 2.946
H 2.015 1.584 -1.351

Bonds of each atom but hydrogen, with their lengths:
C1: C2 1.332, H9 1.083, H10 1.079
C2: C1 1.332, C3 1.493, H11 1.085
C3: C2 1.493, C4 1.491, C8 1.497, H12 1.089
C4: C3 1.491, C5 1.500, C8 1.520, H13 1.077
C5: C4 1.500, C6 1.510, C8 1.490, H14 1.087
C6: C5 1.510, N7 1.460, H15 1.091, H16 1.092
N7: C6 1.460, H17 1.012, H18 1.010
C8: C3 1.497, C4 1.520, C5 1.490, H19 1.075

Double bond: C1=C2

SMILES: C=C[C@H]1[C@H]2[C@@H](CN)[C@@H]12

21
C7H12OS
C -2.983 -0.078 -1.334
C -1.734 -0.466 -1.076
C -0.760 -0.870 -2.140
C -1.252 -0.560 0.336
O -0.100 0.297 0.457
C 0.545 0.324 1.622
S 0.139 -0.537 2.946
C 1.739 1.228 1.525
C 2.883 0.533 0.787
H -3.656 0.209 -0.537
H -3.361 -0.044 -2.346
H -1.201 -0.778 -3.130
H 0.134 -0.250 -2.097
H -0.442 -1.904 -1.995
H -0.943 -1.575 0.593
H -2.006 -0.241 1.053
H 1.444 2.131 0.990
H 2.044 1.499 2.532
H 2.585 0.267 -0.226
H 3.175 -0.375 1.311
H 3.749 1.189 0.728

Bonds of each atom but hydrogen, with their lengths:
C1: C2 1.333, H10 1.082, H11 1.081
C2: C1 1.333, C3 1.498, C4 1.495
C3: C2 1.498, H12 1.088, H13 1.089, H14 1.091
C4: C2 1.495, O5 1.441, H15 1.092, H16 1.088
O5: C4 1.441, C6 1.332
C6: O5 1.332, S7 1.631, C8 1.501
S7: C6 1.631
C8: C6 1.501, C9 1.529, H17 1.090, H18 1.087
C9: C8 1.529, H19 1.089, H20 1.088, H21 1.088

Double bonds: C1=C2, C6=S7

SMILES: C=C(C)COC(=S)CC

25
C9H12BNO2
C -2.907 -1.273 -2.977
C -2.023 -0.863 -1.834
C -1.007 -1.711 -1.384
C -0.181 -1.348 -0.330
C -0.350 -0.117 0.305
C 0.544 0.307 1.410
N 1.380 -0.706 2.032
C 2.038 0.337 1.211
B 2.841 1.468 1.915
O 3.794 2.228 1.300
O 2.559 1.716 3.225
C -1.363 0.730 -0.133
C -2.189 0.360 -1.190
H -2.325 -1.419 -3.888
H -3.417 -2.212 -2.761
H -3.664 -0.516 -3.179
H -0.868 -2.672 -1.863
H 0.589 -2.019 0.025
H 0.144 1.080 2.056
H 1.511 -0.468 3.009
H 2.368 -0.046 0.251
H 3.932 1.993 0.383
H 3.079 2.440 3.577
H -1.511 1.684 0.356
H -2.973 1.030 -1.516

Bonds of each atom but hydrogen, with their lengths:
C1: C2 1.502, H14 1.091, H15 1.090, H16 1.089
C2: C1 1.502, C3 1.398, C13 1.392
C3: C2 1.398, C4 1.387, H17 1.083
C4: C3 1.387, C5 1.395, H18 1.081
C5: C4 1.395, C6 1.483, C12 1.391
C6: C5 1.483, N7 1.453, C8 1.507, H19 1.084
N7: C6 1.453, C8 1.482, H20 1.014
C8: C6 1.507, N7 1.482, B9 1.556, H21 1.085
B9: C8 1.556, O10 1.365, O11 1.363
O10: B9 1.365, H22 0.957
O11: B9 1.363, H23 0.958
C12: C5 1.391, C13 1.392, H24 1.082
C13: C2 1.392, C12 1.392, H25 1.082

Aromatic bonds: C2:C3, C2:C13, C3:C4, C4:C5, C5:C12, C12:C13

SMILES: Cc1ccc([C@H]2N[C@@H]2B(O)O)cc1

29
C9H17NO2
N -1.576 -0.071 1.662
C -0.789 -0.763 0.946
C -0.774 -2.254 0.765
C -1.457 -2.668 -0.541
C -2.920 -2.258 -0.593
O -3.665 -2.757 0.511
O 0.155 -0.178 0.183
C 0.209 1.252 0.248
C 1.377 1.701 -0.580
C 1.738 3.203 -0.526
C 3.228 2.799 -0.542
C 2.804 1.388 -0.077
H -2.224 -0.687 2.143
H 0.259 -2.597 0.762
H -1.290 -2.710 1.606
H -1.380 -3.752 -0.649
H -0.935 -2.223 -1.390
H -3.365 -2.581 -1.537
H -3.010 -1.175 -0.535
H -3.726 -3.710 0.426
H -0.734 1.665 -0.114
H 0.324 1.556 1.290
H 1.257 1.372 -1.614
H 1.367 3.846 -1.320
H 1.456 3.629 0.438
H 3.913 3.359 0.089
H 3.620 2.780 -1.558
H 2.815 1.308 1.010
H 3.318 0.530 -0.502

Bonds of each atom but hydrogen, with their lengths:
N1: C2 1.269, H13 1.015
C2: N1 1.269, C3 1.502, O7 1.347
C3: C2 1.502, C4 1.531, H14 1.088, H15 1.087
C4: C3 1.531, C5 1.520, H16 1.092, H17 1.091
C5: C4 1.520, O6 1.422, H18 1.092, H19 1.088
O6: C5 1.422, H20 0.959
O7: C2 1.347, C8 1.432
C8: O7 1.432, C9 1.500, H21 1.091, H22 1.092
C9: C8 1.500, C10 1.546, C12 1.545, H23 1.092
C10: C9 1.546, C11 1.544, H24 1.087, H25 1.091
C11: C10 1.544, C12 1.545, H26 1.087, H27 1.089
C12: C9 1.545, C11 1.545, H28 1.090, H29 1.087

Double bond: N1=C2

SMILES: N=C(CCCO)OCC1CCC1